Heats of reaction (calculated, gas phase, 298.15 K, machine-learned potential, ±0.7 kcal/mol)

reaction: type | reaction enthalpy (kcal/mol)
C1CSC2CCCNCCC2C1 + ClCl (chlorine) → ClC12CCCNCCC1CCCS2 + Cl (hydrogen chloride): chlorination of a saturated carbon | -33.6
C1CSC2CCCNCCC2C1 + OO (hydrogen peroxide) → O=S1CCCC2CCNCCCC21 + O (water): oxidation of the sulfur atom with hydrogen peroxide | -56.7
COC(=O)C1CC(SC)CCC1=O + CN (methylamine) → CN=C1CCC(SC)CC1C(=O)OC + O (water): imine formation with methylamine | -0.6
COC(=O)C1CC(SC)CCC1=O + NO (hydroxylamine) → COC(=O)C1CC(SC)CCC1=NO + O (water): oxime formation | -10.9
CN(C)CC=CC(=O)CC(C)(C)C + Cl (hydrogen chloride) → CN(C)CCC(Cl)C(=O)CC(C)(C)C: addition of hydrogen chloride to the C=C bond | -13.8
CN(C)CC=CC(=O)CC(C)(C)C + C (methane) → CC(C)(C)CC=O + CC=CCN(C)C: exchange of groups with methane | 10.1
NC(C(=O)OC[N+](=O)[O-])[N+](=O)[O-] + 3 [H][H] (hydrogen) → NC(N)C(=O)OC[N+](=O)[O-] + 2 O (water): reduction of the nitro group with hydrogen | -109.2
NC(C(=O)OC[N+](=O)[O-])[N+](=O)[O-] + C (methane) → CC(N)[N+](=O)[O-] + O=COC[N+](=O)[O-]: exchange of groups with methane | 0.9
NC(=O)c1cc[nH]c(=O)c1 + ClCl (chlorine) → NC(=O)c1cc(=O)[nH]cc1Cl + Cl (hydrogen chloride): chlorination of the aromatic ring | -23.9
NC(=O)c1cc[nH]c(=O)c1 + O[N+](=O)[O-] (nitric acid) → NC(=O)c1cc[nH]c(=O)c1[N+](=O)[O-] + O (water): nitration of the aromatic ring with nitric acid | -23.0
NNc1nnnn1CO + ClCl (chlorine) → NNc1nnnn1C(O)Cl + Cl (hydrogen chloride): chlorination of a saturated carbon | -28.9
NNc1nnnn1CO → NNc1nnnn1C=O + [H][H] (hydrogen): loss of hydrogen from the alcohol | 12.5
CCN1CCC(C(C)C)CC1=O + ClCl (chlorine) → CCN1CCC(Cl)(C(C)C)CC1=O + Cl (hydrogen chloride): chlorination of a saturated carbon | -33.0
CCN1CCC(C(C)C)CC1=O + ClCl (chlorine) → CCN1CC(Cl)C(C(C)C)CC1=O + Cl (hydrogen chloride): chlorination of a saturated carbon | -30.8
CC1CCCC(N)C1 + ClCl (chlorine) → CC1CCCC(N)(Cl)C1 + Cl (hydrogen chloride): chlorination of a saturated carbon | -38.0
CC1CCCC(N)C1 + ClCl (chlorine) → CC1CCC(Cl)C(N)C1 + Cl (hydrogen chloride): chlorination of a saturated carbon | -32.9
NCC1CC(N)CCC1=O + C#N (hydrogen cyanide) → N#CC1(O)CCC(N)CC1CN: addition of hydrogen cyanide to the carbonyl group | -14.2
NCC1CC(N)CCC1=O + NO (hydroxylamine) → NCC1CC(N)CCC1=NO + O (water): oxime formation | -9.4
NC(=O)c1cocc1C=O + OO (hydrogen peroxide) → NC(=O)c1cocc1C(=O)O + O (water): oxidation of the C(=O)-H group with hydrogen peroxide | -86.8
NC(=O)c1cocc1C=O + O (water) → N (ammonia) + O=Cc1cocc1C(=O)O: hydrolysis of the C(=O)-N bond | 3.7